Calculated proton affinities (isolated molecules, 298.15 K, ±0.6 kcal/mol)

Brc1cccc(OCc2ccccc2)c1

ion formed	atom	proton affinity (kcal/mol)
Brc1cccc([OH+]Cc2ccccc2)c1	O	192.3

C#CCOc1cccc(-c2ccccc2)c1

ion formed	atom	proton affinity (kcal/mol)
C#CC[OH+]c1cccc(-c2ccccc2)c1	O	189.7

C#CCOc1cccc(C#C)c1

ion formed	atom	proton affinity (kcal/mol)
C#CC[OH+]c1cccc(C#C)c1	O	186.3

C#CCOc1cccc(C(N)=O)c1

ion formed	atom	proton affinity (kcal/mol)
C#CCOc1cccc(C(N)=[OH+])c1	O	215.2
C#CC[OH+]c1cccc(C(N)=O)c1	O	187.0

C#CCOc1cccc(C=C)c1

ion formed	atom	proton affinity (kcal/mol)
C#CC[OH+]c1cccc(C=C)c1	O	188.7

C#CCOc1cccc(CC)c1

ion formed	atom	proton affinity (kcal/mol)
C#CC[OH+]c1cccc(CC)c1	O	190.2

C#CCOc1cccc(CN)c1

ion formed	atom	proton affinity (kcal/mol)
C#CCOc1cccc(C[NH3+])c1	N	222.6
C#CC[OH+]c1cccc(CN)c1	O	192.5

C#CCOc1cccc(Cc2ccccc2)c1

ion formed	atom	proton affinity (kcal/mol)
C#CC[OH+]c1cccc(Cc2ccccc2)c1	O	192.3